## Conformers (calculated, gas phase, atoms numbered as in the SMILES, hydrogens last, ±0.1 kcal/mol)

### COC(=O)CO[SiH2]C(C)C

{"conformer": "1", "shape": "C1-O2-C3-O4 -1°; O2-C3-C5-O6 170°; C3-C5-O6-Si7 61°; C5-O6-Si7-C8 -112°; O6-Si7-C8-C9 -48°", "delta_e_kcal_per_mol": 0.00}
{"conformer": "2", "shape": "C1-O2-C3-O4 1°; O2-C3-C5-O6 -172°; C3-C5-O6-Si7 -59°; C5-O6-Si7-C8 113°; O6-Si7-C8-C9 52°", "delta_e_kcal_per_mol": 0.01}
{"conformer": "3", "shape": "C1-O2-C3-O4 1°; O2-C3-C5-O6 -170°; C3-C5-O6-Si7 -51°; C5-O6-Si7-C8 -142°; O6-Si7-C8-C9 58°", "delta_e_kcal_per_mol": 0.33}
{"conformer": "4", "shape": "C1-O2-C3-O4 -1°; O2-C3-C5-O6 169°; C3-C5-O6-Si7 53°; C5-O6-Si7-C8 142°; O6-Si7-C8-C9 -180°", "delta_e_kcal_per_mol": 0.47}
{"conformer": "5", "shape": "C1-O2-C3-O4 1°; O2-C3-C5-O6 -176°; C3-C5-O6-Si7 -74°; C5-O6-Si7-C8 141°; O6-Si7-C8-C9 -67°", "delta_e_kcal_per_mol": 0.81}

### COCC[P@H]C=O

{"conformer": "1", "shape": "C1-O2-C3-C4 179°; O2-C3-C4-P5 -58°; C3-C4-P5-C6 -174°; C4-P5-C6-O7 30°", "delta_e_kcal_per_mol": 0.00}
{"conformer": "2", "shape": "C1-O2-C3-C4 175°; O2-C3-C4-P5 178°; C3-C4-P5-C6 63°; C4-P5-C6-O7 30°", "delta_e_kcal_per_mol": 0.21}
{"conformer": "3", "shape": "C1-O2-C3-C4 76°; O2-C3-C4-P5 -180°; C3-C4-P5-C6 67°; C4-P5-C6-O7 30°", "delta_e_kcal_per_mol": 0.62}
{"conformer": "4", "shape": "C1-O2-C3-C4 171°; O2-C3-C4-P5 -65°; C3-C4-P5-C6 57°; C4-P5-C6-O7 -138°", "delta_e_kcal_per_mol": 0.69}
{"conformer": "5", "shape": "C1-O2-C3-C4 175°; O2-C3-C4-P5 -66°; C3-C4-P5-C6 -90°; C4-P5-C6-O7 25°", "delta_e_kcal_per_mol": 0.86}